Reaction enthalpies from bond strengths (computed, gas phase, 298.15 K, bond dissociation enthalpies in kJ/mol, from a machine-learned potential, ±2 kJ/mol):

C=Cc1cncc(N)c1 + OO → O + C=C(O)c1cncc(N)c1; broken H-C in C=Cc1cncc(N)c1 432.9, O-O in OO 209.5; formed H-O in O 496.4, C-O in C=C(O)c1cncc(N)c1 432.5; ΔH 642.4 - 928.9 = -286.5 kJ/mol

CC1CCCC1C + ClCl → CC1CCCC1Cl + CCl; broken C-C in CC1CCCC1C 363.1, Cl-Cl in ClCl 242.0; formed C-Cl in CC1CCCC1Cl 349.9, C-Cl in CCl 349.7; ΔH 605.1 - 699.6 = -94.5 kJ/mol